**Computed proton affinities (gas phase, 298.15 K, ±0.5 kcal/mol)**

CC(=O)NNC(=O)NN:

ion formed            atom  proton affinity (kcal/mol)
CC(=O)NNC(=[OH+])NN   O     218.9
CC(=[OH+])NNC(=O)NN   O     213.1
CC(=O)NNC(=O)N[NH3+]  N     212.8

CC(=O)NNC(=O)NS:

ion formed           atom  proton affinity (kcal/mol)
CC(=O)NNC(=[OH+])NS  O     213.9
CC(=[OH+])NNC(=O)NS  O     211.7

CC(=O)NNC(N)=O:

ion formed          atom  proton affinity (kcal/mol)
CC(=O)NNC(N)=[OH+]  O     214.6
CC(=[OH+])NNC(N)=O  O     214.2

CCNC(=O)NC(=O)O:

ion formed           atom  proton affinity (kcal/mol)
CCNC(=[OH+])NC(=O)O  O     211.2

CCNC(=O)NC(C)C:

ion formed          atom  proton affinity (kcal/mol)
CCNC(=[OH+])NC(C)C  O     221.6

CCNC(=O)NCC#N:

ion formed         atom  proton affinity (kcal/mol)
CCNC(=[OH+])NCC#N  O     209.7

CCNC(=O)NCCO:

ion formed        atom  proton affinity (kcal/mol)
CCNC(=[OH+])NCCO  O     228.5

CCNC(=O)NCCl:

ion formed        atom  proton affinity (kcal/mol)
CCNC(=[OH+])NCCl  O     213.1

CCNC(=O)NCO:

ion formed       atom  proton affinity (kcal/mol)
CCNC(=[OH+])NCO  O     217.8

CCNC(=O)N[N+](=O)[O-]:

ion formed                 atom  proton affinity (kcal/mol)
CCNC(=[OH+])N[N+](=O)[O-]  O     199.7

CN(C)NC(N)=O:

ion formed        atom  proton affinity (kcal/mol)
C[NH+](C)NC(N)=O  N     221.1
CN(C)NC(N)=[OH+]  O     216.7

CNC(=O)NCC#N:

ion formed        atom  proton affinity (kcal/mol)
CNC(=[OH+])NCC#N  O     208.1